Computed conformers of CC(C)[C@@H]1C[C@@H]1Oc1ccc2c(c1)CC2 (gas phase, atoms numbered as in the SMILES, hydrogens last, ±0.1 kcal/mol)

conformer  shape                                                   energy above the lowest (kcal/mol)
1          C1-C2-C4-C5 152°; C5-C6-O7-C8 80°; C6-O7-C8-C9 180°     0.00
2          C1-C2-C4-C5 -84°; C5-C6-O7-C8 81°; C6-O7-C8-C9 -1°      0.16
3          C1-C2-C4-C5 -74°; C5-C6-O7-C8 -163°; C6-O7-C8-C9 -179°  0.26
4          C1-C2-C4-C5 163°; C5-C6-O7-C8 -164°; C6-O7-C8-C9 2°     0.44